## Calculated bond lengths and angles (gas phase, atoms numbered as in the SMILES, hydrogens last)

### C[Si](C)(C)[C@H]1C[C@@H]2CCC[C@H]1C2

bond: length (Å)
C1-Si2: 1.872
Si2-C3: 1.871
Si2-C4: 1.871
Si2-C5: 1.876
C5-C6: 1.560
C6-C7: 1.538
C7-C8: 1.531
C8-C9: 1.530
C9-C10: 1.530
C10-C11: 1.533
C11-C12: 1.531
C11-C5: 1.552
C12-C7: 1.528

angle: value (degrees)
C1-Si2-C3: 109.1
C1-Si2-C4: 109.3
C1-Si2-C5: 111.2
C3-Si2-C4: 109.4
C3-Si2-C5: 109.1
C4-Si2-C5: 108.8
Si2-C5-C6: 114.0
Si2-C5-C11: 114.3
C6-C5-C11: 104.6
C5-C6-C7: 105.5
C6-C7-C8: 112.3
C6-C7-C12: 101.7
C8-C7-C12: 109.0
C7-C8-C9: 111.8

### OCC/N=C/Cc1ccccc1

bond: length (Å)
O1-C2: 1.415
C2-C3: 1.520
C3-N4: 1.451
N4=C5: 1.269
C5-C6: 1.500
C6-C7: 1.511
C7:C8: 1.392
C8:C9: 1.392
C9:C10: 1.389
C10:C11: 1.392
C11:C12: 1.389
C12:C7: 1.397

angle: value (degrees)
O1-C2-C3: 112.0
C2-C3-N4: 108.6
C3-N4-C5: 116.9
N4-C5-C6: 121.4
C5-C6-C7: 108.9
C6-C7-C8: 121.5
C6-C7-C12: 119.6
C8-C7-C12: 118.9
C7-C8-C9: 120.6
C8-C9-C10: 120.1
C9-C10-C11: 119.7
C10-C11-C12: 120.1
C11-C12-C7: 120.6

### N=C/C=C/B(O)O

bond: length (Å)
N1=C2: 1.277
C2-C3: 1.460
C3=C4: 1.342
C4-B5: 1.561
B5-O6: 1.359
B5-O7: 1.365

angle: value (degrees)
N1-C2-C3: 120.3
C2-C3-C4: 123.3
C3-C4-B5: 124.5
C4-B5-O6: 117.7
C4-B5-O7: 124.1
O6-B5-O7: 118.2